Geometry, computed (isolated molecules, Å, at the energy minimum)

14
C3H8NOP
H -1.89 -1.08 -0.32
N -1.72 1.01 0.22
H 0.86 -1.83 0.43
H 0.47 1.05 -1.35
O 1.00 0.11 1.28
H 2.96 -0.68 1.10
C -1.61 -0.10 -0.72
C 2.21 -0.12 0.56
P 0.10 -0.31 -1.39
H -2.63 1.00 0.67
C 0.98 -0.79 0.14
H 2.57 0.73 -0.01
H -2.26 0.09 -1.57
H -1.02 0.93 0.95
SMILES: NC[P@H][C@H]1CO1

14
C3H8NOP
C 0.90 -1.18 -0.30
H 1.15 0.61 -1.21
N 1.68 -0.24 -1.08
H 2.53 0.01 -0.58
H -1.92 -0.32 -0.78
H -1.12 1.40 1.68
H 0.05 -1.52 -0.90
H 1.50 -2.07 -0.11
P 0.22 -0.66 1.35
H 1.32 0.14 1.74
C -1.88 0.59 -0.19
O -0.72 1.39 -0.40
C -0.88 0.72 0.87
H -2.81 1.14 -0.11
SMILES: NC[P@H][C@@H]1CO1

22
C6H14NP
P 2.21 -0.42 -0.20
H -2.14 -1.15 -2.29
C -0.95 1.04 -0.42
H -1.03 0.84 0.65
H 0.11 -1.44 0.54
H -2.33 1.35 -2.08
H 1.16 0.58 3.19
C 1.98 0.62 1.31
H -2.20 -1.28 -0.51
H 1.76 -0.85 2.70
C -2.30 0.81 -1.14
N 1.25 -0.04 2.39
C 0.54 -1.15 -0.43
C -1.88 -0.66 -1.35
H 1.42 1.51 1.00
C -0.41 -0.22 -1.15
H 0.68 -2.06 -1.02
H -3.21 1.00 -0.58
H 0.02 0.08 -2.11
H 2.98 0.97 1.59
H 2.80 -1.52 0.48
H -0.44 1.99 -0.57
SMILES: NC[P@H]CC1CCC1

23
C8H12NOP
H -1.48 2.89 0.91
H -1.26 2.03 3.47
H 3.85 -0.46 -1.81
H -1.09 -0.44 3.89
N -1.69 -0.06 3.17
C 2.78 -0.62 -1.78
H 0.37 -2.55 -3.15
C -1.48 0.62 0.00
H -1.73 -0.40 0.30
H 2.82 -2.21 -3.23
H -1.94 0.82 -0.97
H -1.04 -1.18 -1.69
H -2.62 0.03 3.57
P -2.21 1.74 1.26
C 2.21 -1.60 -2.58
C 0.84 -1.79 -2.54
O -0.07 0.79 -0.07
H -0.16 1.13 2.42
C 0.62 -0.03 -0.91
C 2.00 0.16 -0.95
C -1.20 1.24 2.72
C 0.03 -1.01 -1.71
H 2.43 0.93 -0.33
SMILES: NC[P@H]COc1ccccc1